# Conformers (calculated, isolated molecules, atoms numbered as in the SMILES, hydrogens last, from a machine-learned potential, ±0.4 kJ/mol)

## C#Cc1cccc2ccc(OC(C)=O)cc12

conformer,shape,energy above the lowest (kJ/mol)
1,C9-C10-O11-C12 -62°; C10-O11-C12-C13 180°,0.0
2,C9-C10-O11-C12 -96°; C10-O11-C12-C13 0°,16.2

## Cc1cc(NC(=O)c2ccsc2)c(CO)c(C(=O)O)c1

conformer,shape,energy above the lowest (kJ/mol)
1,C3-C4-N5-C6 -24°; C4-N5-C6-O7 -2°; N5-C6-C8-C9 -1°; C4-C13-C14-O15 70°; C13-C14-O15-H31 69°; hydrogen bond N5-H···O15 2.12 Å,0.0
2,C3-C4-N5-C6 -23°; C4-N5-C6-O7 -1°; N5-C6-C8-C9 -175°; C4-C13-C14-O15 69°; C13-C14-O15-H31 69°; hydrogen bond N5-H···O15 2.09 Å,0.3
3,C3-C4-N5-C6 -21°; C4-N5-C6-O7 -1°; N5-C6-C8-C9 5°; C4-C13-C14-O15 68°; C13-C14-O15-H31 64°; hydrogen bond N5-H···O15 2.07 Å,6.3
4,C3-C4-N5-C6 -23°; C4-N5-C6-O7 0°; N5-C6-C8-C9 -176°; C4-C13-C14-O15 68°; C13-C14-O15-H31 64°; hydrogen bond N5-H···O15 2.06 Å,6.7

## C=C(S)c1c(C(N)=O)sc2c1C[C@H](S(=O)(=O)NC(=O)OCN)S2

conformer,shape,energy above the lowest (kJ/mol)
1,C1-C2-S3-H26 155°; C1-C2-C4-C5 -93°; C4-C5-C6-N7 -12°; C5-C6-N7-H27 12°; C12-C13-S14-O15 178°,0.0
2,C1-C2-S3-H26 -7°; C1-C2-C4-C5 -73°; C4-C5-C6-N7 1°; C5-C6-N7-H27 177°; C12-C13-S14-O15 71°,14.5
3,C1-C2-S3-H26 154°; C1-C2-C4-C5 -78°; C4-C5-C6-N7 2°; C5-C6-N7-H27 12°; C12-C13-S14-O15 73°,22.0
4,C1-C2-S3-H26 0°; C1-C2-C4-C5 -100°; C4-C5-C6-N7 -7°; C5-C6-N7-H27 -18°; C12-C13-S14-O15 -62°,23.0
5,C1-C2-S3-H26 -135°; C1-C2-C4-C5 108°; C4-C5-C6-N7 -158°; C5-C6-N7-H27 22°; C12-C13-S14-O15 175°,24.9

## CN(CS(N)(=O)=O)c1cnnc2cc(F)c(S)nc12

conformer,shape,energy above the lowest (kJ/mol)
1,C1-N2-C3-S4 -91°; N2-C3-S4-N5 -32°; C3-S4-N5-H25 75°; C1-N2-C8-C9 -7°; C14-C16-S17-H29 -175°; hydrogen bond N5-H···N18 2.18 Å,0.0
2,C1-N2-C3-S4 -84°; N2-C3-S4-N5 -51°; C3-S4-N5-H25 -50°; C1-N2-C8-C9 -4°; C14-C16-S17-H29 7°; hydrogen bond N5-H···N18 2.29 Å,5.1
3,C1-N2-C3-S4 86°; N2-C3-S4-N5 -93°; C3-S4-N5-H25 -109°; C1-N2-C8-C9 15°; C14-C16-S17-H29 -173°,9.4
4,C1-N2-C3-S4 -88°; N2-C3-S4-N5 61°; C3-S4-N5-H25 113°; C1-N2-C8-C9 7°; C14-C16-S17-H29 0°,11.5
5,C1-N2-C3-S4 -80°; N2-C3-S4-N5 -58°; C3-S4-N5-H25 114°; C1-N2-C8-C9 -148°; C14-C16-S17-H29 -179°,21.2

## CC[C@H]1CC[C@H](C(C)=O)[C@@H](N(C)C)C1

conformer,shape,energy above the lowest (kJ/mol)
1,C1-C2-C3-C4 174°; C5-C6-C7-C8 129°; C6-C10-N11-C12 78°; C2 on C3 equatorial; C7 on C6 equatorial; N11 on C10 equatorial,0.0
2,C1-C2-C3-C4 174°; C5-C6-C7-C8 -73°; C6-C10-N11-C12 -167°; C2 on C3 equatorial; C7 on C6 equatorial; N11 on C10 equatorial,0.5
3,C1-C2-C3-C4 63°; C5-C6-C7-C8 -75°; C6-C10-N11-C12 68°; C2 on C3 equatorial; C7 on C6 equatorial; N11 on C10 equatorial,0.6
4,C1-C2-C3-C4 -63°; C5-C6-C7-C8 -75°; C6-C10-N11-C12 -165°; C2 on C3 equatorial; C7 on C6 equatorial; N11 on C10 equatorial,3.9

## CC[C@H]1CC[C@@H](C(C)=O)[C@H](N(C)C)C1

conformer,shape,energy above the lowest (kJ/mol)
1,C1-C2-C3-C4 63°; C5-C6-C7-C8 -127°; C6-C10-N11-C12 -78°; C2 on C3 axial; C7 on C6 equatorial; N11 on C10 equatorial,0.0
2,C1-C2-C3-C4 178°; C5-C6-C7-C8 73°; C6-C10-N11-C12 -66°; C2 on C3 axial; C7 on C6 equatorial; N11 on C10 equatorial,0.4
3,C1-C2-C3-C4 174°; C5-C6-C7-C8 -46°; C6-C10-N11-C12 -174°; C2 on C3 equatorial; C7 on C6 axial; N11 on C10 axial,4.2
4,C1-C2-C3-C4 171°; C5-C6-C7-C8 175°; C6-C10-N11-C12 61°; C2 on C3 equatorial; C7 on C6 axial; N11 on C10 axial,4.3
5,C1-C2-C3-C4 -63°; C5-C6-C7-C8 -47°; C6-C10-N11-C12 65°; C2 on C3 equatorial; C7 on C6 axial; N11 on C10 axial,8.0